Enthalpies of isomers, computed (gas phase, 298.15 K)

C7H10N6O (±0.6 kcal/mol)

isomer: enthalpy above the lowest of these (kcal/mol)
NCc1nnc(OCc2cn[nH]c2)[nH]1: 0.0
CCO[C@H](c1nc[nH]n1)c1cnn[nH]1: 8.2
CN(C)c1nnc(Cc2c[nH]nn2)o1: 14.1
CCCc1nnnc2nnn(CO)c12: 38.8

C8H10N2O2 (±0.2 kcal/mol)

N#C[C@H]1C[C@H](C(N)=O)CCC1=O: 0.0
N#C[C@H]1C[C@@H](C(N)=O)CCC1=O: 1.9

C10H18O2 (±0.2 kcal/mol)

OCC[C@H]1CC[C@@H]2CCO[C@@H]2C1: 0.0
OCC[C@H]1CC[C@H]2CCO[C@H]2C1: 1.2
OCC[C@H]1CC[C@@H]2CCO[C@H]2C1: 1.2
OCC[C@H]1CC[C@H]2CCO[C@@H]2C1: 6.5

C13H14 (±0.2 kcal/mol)

C#C[C@H]1CC[C@@H]1c1ccc(C)cc1: 0.0
C#C[C@H]1CC[C@H]1c1ccc(C)cc1: 1.7

C7H9NO4 (±0.2 kcal/mol)

O=C1OC[C@H](C2CC2)[C@H]1[N+](=O)[O-]: 0.0
O=C1OC[C@H](C2CC2)[C@@H]1[N+](=O)[O-]: 0.3

C10H19NO (±0.2 kcal/mol)

C1CC[C@H]2NCCC[C@H]2COC1: 0.0
C1CC[C@H]2NCCC[C@@H]2COC1: 1.5

C5H7F2NO2 (±0.2 kcal/mol)

O=N[C@H](CC(F)F)[C@@H]1CO1: 0.0
O=N[C@H](CC(F)F)[C@H]1CO1: 0.5

C9H16N2O2 (±0.2 kcal/mol)

COC(=O)[C@]1(N)CN[C@@H]2CCC[C@@H]21: 0.0
COC(=O)[C@]1(N)CN[C@H]2CCC[C@H]21: 0.3
COC(=O)[C@]1(N)CN[C@@H]2CCC[C@H]21: 10.3
COC(=O)[C@]1(N)CN[C@H]2CCC[C@@H]21: 11.6